Electron affinities of radicals, computed (gas phase, 298.15 K, ±3 kJ/mol):

| radical | anion | electron affinity (kJ/mol) |
| --- | --- | --- |
| C#CC1CCCC(C)[N]1 | C#CC1CCCC(C)[N-]1 | 114.7 |
| CC(=O)C(NO)N(c1nc(Cl)no1)C(F)(F)N[CH]C(=O)O | CC(=O)C(NO)N(c1nc(Cl)no1)C(F)(F)N[CH-]C(=O)O | 229.6 |
| CC(=O)[C](NO)N(c1nc(Cl)no1)C(F)(F)NCC(=O)O | CC(=O)[C-](NO)N(c1nc(Cl)no1)C(F)(F)NCC(=O)O | 243.5 |
| [CH2]C(=O)C(NO)N(c1nc(Cl)no1)C(F)(F)NCC(=O)O | [CH2-]C(=O)C(NO)N(c1nc(Cl)no1)C(F)(F)NCC(=O)O | 272.4 |
| [C]#CC1CCCC(C)N1 | [C-]#CC1CCCC(C)N1 | 293.7 |
| CC(=O)C(NO)N(c1nc(Cl)no1)C(F)(F)[N]CC(=O)O | CC(=O)C(NO)N(c1nc(Cl)no1)C(F)(F)[N-]CC(=O)O | 340.1 |
| COC(=O)c1cccc(S(=O)(=O)[N]C[N+](=O)[O-])c1 | COC(=O)c1cccc(S(=O)(=O)[N-]C[N+](=O)[O-])c1 | 398.2 |
| CC(=O)C(NO)N(c1nc(Cl)no1)C(F)(F)NCC([O])=O | CC(=O)C(NO)N(c1nc(Cl)no1)C(F)(F)NCC(=O)[O-] | 442.1 |